Bond dissociation enthalpy by substituent (computed, gas phase, 298.15 K, ±2 kJ/mol)

substituent	molecule	product	bond dissociation enthalpy (kJ/mol)
tert-butyl	CC(C)(C)c1ccc2cccc(C(C)(C)C)c2c1	CC(C)(C)c1c[c]c2cccc(C(C)(C)C)c2c1 + [H]	471
dimethylamino	CN(C)c1ccc2cccc(C(C)(C)C)c2c1	CN(C)c1c[c]c2cccc(C(C)(C)C)c2c1 + [H]	471
aminomethyl	CC(C)(C)c1cccc2ccc(CN)cc12	CC(C)(C)c1cccc2[c]cc(CN)cc12 + [H]	471
ethyl	CCc1ccc2cccc(C(C)(C)C)c2c1	CCc1c[c]c2cccc(C(C)(C)C)c2c1 + [H]	471
cyclopropyl	CC(C)(C)c1cccc2ccc(C3CC3)cc12	CC(C)(C)c1cccc2[c]cc(C3CC3)cc12 + [H]	471
vinyl	C=Cc1ccc2cccc(C(C)(C)C)c2c1	C=Cc1c[c]c2cccc(C(C)(C)C)c2c1 + [H]	472
mercapto	CC(C)(C)c1cccc2ccc(S)cc12	CC(C)(C)c1cccc2[c]cc(S)cc12 + [H]	472
acetyl	CC(=O)c1ccc2cccc(C(C)(C)C)c2c1	CC(=O)c1c[c]c2cccc(C(C)(C)C)c2c1 + [H]	472
amino	CC(C)(C)c1cccc2ccc(N)cc12	CC(C)(C)c1cccc2[c]cc(N)cc12 + [H]	472
methylthio	CSc1ccc2cccc(C(C)(C)C)c2c1	CSc1c[c]c2cccc(C(C)(C)C)c2c1 + [H]	472
bromo	CC(C)(C)c1cccc2ccc(Br)cc12	CC(C)(C)c1cccc2[c]cc(Br)cc12 + [H]	472
carbamoyl	CC(C)(C)c1cccc2ccc(C(N)=O)cc12	CC(C)(C)c1cccc2[c]cc(C(N)=O)cc12 + [H]	472
methoxycarbonyl	COC(=O)c1ccc2cccc(C(C)(C)C)c2c1	COC(=O)c1c[c]c2cccc(C(C)(C)C)c2c1 + [H]	473
acetamido	CC(=O)Nc1ccc2cccc(C(C)(C)C)c2c1	CC(=O)Nc1c[c]c2cccc(C(C)(C)C)c2c1 + [H]	473
ethynyl	C#Cc1ccc2cccc(C(C)(C)C)c2c1	C#Cc1c[c]c2cccc(C(C)(C)C)c2c1 + [H]	473
chloro	CC(C)(C)c1cccc2ccc(Cl)cc12	CC(C)(C)c1cccc2[c]cc(Cl)cc12 + [H]	473
methylsulfonyl	CC(C)(C)c1cccc2ccc(S(C)(=O)=O)cc12	CC(C)(C)c1cccc2[c]cc(S(C)(=O)=O)cc12 + [H]	473
trifluoromethyl	CC(C)(C)c1cccc2ccc(C(F)(F)F)cc12	CC(C)(C)c1cccc2[c]cc(C(F)(F)F)cc12 + [H]	474
cyano	CC(C)(C)c1cccc2ccc(C#N)cc12	CC(C)(C)c1cccc2[c]cc(C#N)cc12 + [H]	474
nitro	CC(C)(C)c1cccc2ccc([N+](=O)[O-])cc12	CC(C)(C)c1cccc2[c]cc([N+](=O)[O-])cc12 + [H]	475

substituent	molecule	product	bond dissociation enthalpy (kJ/mol)
methoxycarbonyl	COC(=O)BCS(C)(=O)=O	COC(=O)[B]CS(C)(=O)=O + [H]	431
cyclopropyl	CS(=O)(=O)CBC1CC1	CS(=O)(=O)C[B]C1CC1 + [H]	434
2-thienyl	CS(=O)(=O)CBc1cccs1	CS(=O)(=O)C[B]c1cccs1 + [H]	435
H	BCS(C)(=O)=O	[BH]CS(C)(=O)=O + [H]	439
methoxy	COBCS(C)(=O)=O	CO[B]CS(C)(=O)=O + [H]	439
oxiranyl	CS(=O)(=O)CBC1CO1	CS(=O)(=O)C[B]C1CO1 + [H]	441
isopropenyl	C=C(C)BCS(C)(=O)=O	C=C(C)[B]CS(C)(=O)=O + [H]	441
4-cyanophenyl	CS(=O)(=O)CBc1ccc(C#N)cc1	CS(=O)(=O)C[B]c1ccc(C#N)cc1 + [H]	441
amino	CS(=O)(=O)CBN	CS(=O)(=O)C[B]N + [H]	443

substituent	molecule	product	bond dissociation enthalpy (kJ/mol)
4-methoxyphenyl	COc1ccc(-c2nccc(SC)n2)cc1	COc1ccc(-c2n[c]cc(SC)n2)cc1 + [H]	446
cyclopropyl	CSc1ccnc(C2CC2)n1	CSc1c[c]nc(C2CC2)n1 + [H]	447
4-chlorophenyl	CSc1ccnc(-c2ccc(Cl)cc2)n1	CSc1c[c]nc(-c2ccc(Cl)cc2)n1 + [H]	448
H	CSc1ccncn1	CSc1c[c]ncn1 + [H]	449
ethynyl	C#Cc1nccc(SC)n1	C#Cc1n[c]cc(SC)n1 + [H]	450
methoxy	COc1nccc(SC)n1	COc1n[c]cc(SC)n1 + [H]	450
acetamido	CSc1ccnc(NC(C)=O)n1	CSc1c[c]nc(NC(C)=O)n1 + [H]	450
carbamoyl	CSc1ccnc(C(N)=O)n1	CSc1c[c]nc(C(N)=O)n1 + [H]	452
trifluoromethyl	CSc1ccnc(C(F)(F)F)n1	CSc1c[c]nc(C(F)(F)F)n1 + [H]	454
cyano	CSc1ccnc(C#N)n1	CSc1c[c]nc(C#N)n1 + [H]	454
carboxy	CSc1ccnc(C(=O)O)n1	CSc1c[c]nc(C(=O)O)n1 + [H]	456
nitro	CSc1ccnc([N+](=O)[O-])n1	CSc1c[c]nc([N+](=O)[O-])n1 + [H]	457